Bonds broken and formed (computed, isolated molecules, 298.15 K, bond dissociation enthalpies in kJ/mol, machine-learned potential, ±2 kJ/mol)

CN(C)c1nc(CN)co1 + hydrogen chloride (Cl) -> CN(C)c1nc(Cl)co1 + methylamine (CN): ΔH 55.8 kJ/mol
  broken: C-C in CN(C)c1nc(CN)co1 433.1, Cl-H in hydrogen chloride (Cl) 431.1
  formed: C-Cl in CN(C)c1nc(Cl)co1 420.6, C-H in methylamine (CN) 387.8